## Conformers, calculated (gas phase, atoms numbered as in the SMILES, hydrogens last, from a machine-learned potential, ±0.004 eV)

### NN[C@]1(/C=N\c2ccnnc2)NCOC[C@@H]1N

conformer: shape | ΔE (eV)
1: H18-N1-N2-C3 -85°; N1-N2-C3-C4 -49°; N2-C3-C4-N5 -57°; C4-N5-C6-C7 96°; C15-C16-N17-H31 -35°; N2 on C3 equatorial; C4 on C3 axial; N17 on C16 axial | 0.000
2: H18-N1-N2-C3 73°; N1-N2-C3-C4 59°; N2-C3-C4-N5 -161°; C4-N5-C6-C7 97°; C15-C16-N17-H31 154°; N2 on C3 axial; C4 on C3 equatorial; N17 on C16 equatorial | 0.018
3: H18-N1-N2-C3 151°; N1-N2-C3-C4 48°; N2-C3-C4-N5 57°; C4-N5-C6-C7 102°; C15-C16-N17-H31 -43°; N2 on C3 equatorial; C4 on C3 axial; N17 on C16 axial | 0.049
4: H18-N1-N2-C3 135°; N1-N2-C3-C4 62°; N2-C3-C4-N5 15°; C4-N5-C6-C7 -111°; C15-C16-N17-H31 -35°; N2 on C3 axial; C4 on C3 equatorial; N17 on C16 equatorial | 0.091
5: H18-N1-N2-C3 -92°; N1-N2-C3-C4 153°; N2-C3-C4-N5 -85°; C4-N5-C6-C7 -110°; C15-C16-N17-H31 -52°; N2 on C3 equatorial; C4 on C3 axial; N17 on C16 axial | 0.096

### NN[C@]1(C/C(=C\c2cnn[nH]2)[C@@H](O)c2ccccc2)CCCOC1

1: H25-N1-N2-C3 -149°; N1-N2-C3-C4 178°; N2-C3-C4-C5 60°; C3-C4-C5-C6 -102°; C5-C6-C7-C8 -151°; hydrogen bond O13-H···O23 1.89 Å | 0.000
2: H25-N1-N2-C3 82°; N1-N2-C3-C4 168°; N2-C3-C4-C5 -96°; C3-C4-C5-C6 -94°; C5-C6-C7-C8 -175°; hydrogen bond N11-H···O23 1.86 Å | 0.043
3: H25-N1-N2-C3 -141°; N1-N2-C3-C4 -58°; N2-C3-C4-C5 -84°; C3-C4-C5-C6 -102°; C5-C6-C7-C8 14°; N2 on C3 axial; C4 on C3 equatorial; hydrogen bond N2-H···O13 2.13 Å | 0.047
4: H25-N1-N2-C3 75°; N1-N2-C3-C4 -80°; N2-C3-C4-C5 -75°; C3-C4-C5-C6 -112°; C5-C6-C7-C8 21°; N2 on C3 axial; C4 on C3 equatorial | 0.058
5: H25-N1-N2-C3 150°; N1-N2-C3-C4 -65°; N2-C3-C4-C5 150°; C3-C4-C5-C6 -103°; C5-C6-C7-C8 -164° | 0.143

### NNC1(CC(=O)C2CCC2)CC[C@H]2CCCC[C@@H]2CC1

1: H21-N1-N2-C3 92°; N1-N2-C3-C4 -52°; N2-C3-C4-C5 -59°; C3-C4-C5-O6 66°; C4-C5-C7-C8 -73°; C12 on C13 equatorial; C19 on C18 equatorial | 0.000
2: H21-N1-N2-C3 -81°; N1-N2-C3-C4 -171°; N2-C3-C4-C5 69°; C3-C4-C5-O6 -22°; C4-C5-C7-C8 -82°; C12 on C13 equatorial; C19 on C18 equatorial; hydrogen bond N2-H···O6 2.17 Å | 0.077
3: H21-N1-N2-C3 88°; N1-N2-C3-C4 71°; N2-C3-C4-C5 -178°; C3-C4-C5-O6 -25°; C4-C5-C7-C8 -84°; C12 on C13 equatorial; C19 on C18 equatorial | 0.117
4: H21-N1-N2-C3 90°; N1-N2-C3-C4 65°; N2-C3-C4-C5 53°; C3-C4-C5-O6 87°; C4-C5-C7-C8 -60°; C12 on C13 equatorial; C19 on C18 equatorial | 0.193
5: H21-N1-N2-C3 93°; N1-N2-C3-C4 73°; N2-C3-C4-C5 -64°; C3-C4-C5-O6 -6°; C4-C5-C7-C8 174°; C12 on C13 equatorial; C19 on C18 equatorial; hydrogen bond N1-H···O6 1.97 Å | 0.208

### NN[C@]1(CC(=O)C2CCC2)CC[C@@H]2CCCC[C@@H]2CC1

1: H21-N1-N2-C3 85°; N1-N2-C3-C4 -76°; N2-C3-C4-C5 -175°; C3-C4-C5-O6 -13°; C4-C5-C7-C8 171°; C12 on C13 axial; C19 on C18 equatorial | 0.000
2: H21-N1-N2-C3 93°; N1-N2-C3-C4 -53°; N2-C3-C4-C5 -60°; C3-C4-C5-O6 70°; C4-C5-C7-C8 -80° | 0.057
3: H21-N1-N2-C3 95°; N1-N2-C3-C4 -53°; N2-C3-C4-C5 -59°; C3-C4-C5-O6 51°; C4-C5-C7-C8 177°; hydrogen bond N2-H···O6 2.26 Å | 0.071
4: H21-N1-N2-C3 151°; N1-N2-C3-C4 53°; N2-C3-C4-C5 58°; C3-C4-C5-O6 -72°; C4-C5-C7-C8 -123° | 0.210
5: H21-N1-N2-C3 -97°; N1-N2-C3-C4 58°; N2-C3-C4-C5 177°; C3-C4-C5-O6 -17°; C4-C5-C7-C8 72°; C12 on C13 axial; C19 on C18 equatorial | 0.215

### NN[C@]1(CC(=O)c2ccc3ocnc3c2)CCCN1

1: H20-N1-N2-C3 30°; N1-N2-C3-C4 -176°; N2-C3-C4-C5 64°; C3-C4-C5-O6 6°; C4-C5-C7-C8 179°; hydrogen bond N1-H···N19 2.30 Å; hydrogen bond N2-H···O6 2.29 Å; hydrogen bond N19-H···O6 2.29 Å | 0.000
2: H20-N1-N2-C3 85°; N1-N2-C3-C4 71°; N2-C3-C4-C5 63°; C3-C4-C5-O6 71°; C4-C5-C7-C8 -170°; hydrogen bond N19-H···O6 2.22 Å | 0.029
3: H20-N1-N2-C3 26°; N1-N2-C3-C4 -174°; N2-C3-C4-C5 69°; C3-C4-C5-O6 -2°; C4-C5-C7-C8 0°; hydrogen bond N1-H···N19 2.29 Å; hydrogen bond N2-H···O6 2.30 Å; hydrogen bond N19-H···O6 2.27 Å | 0.048
4: H20-N1-N2-C3 -24°; N1-N2-C3-C4 -75°; N2-C3-C4-C5 -54°; C3-C4-C5-O6 -78°; C4-C5-C7-C8 -157°; hydrogen bond N1-H···N19 2.24 Å | 0.063
5: H20-N1-N2-C3 91°; N1-N2-C3-C4 -75°; N2-C3-C4-C5 -180°; C3-C4-C5-O6 84°; C4-C5-C7-C8 -1°; hydrogen bond N1-H···N19 2.25 Å | 0.075

### NN[C@]1(C[C@H](C2CCCCC2)S(N)(=O)=O)CSCC[C@H](C(F)F)C1

1: H25-N1-N2-C3 84°; N1-N2-C3-C4 -178°; N2-C3-C4-C5 -74°; C3-C4-C5-C6 -158°; C4-C5-C6-C7 73°; C5 on C6 equatorial | 0.000
2: H25-N1-N2-C3 -33°; N1-N2-C3-C4 -163°; N2-C3-C4-C5 -76°; C3-C4-C5-C6 -164°; C4-C5-C6-C7 73°; C5 on C6 equatorial; hydrogen bond N2-H···O15 2.02 Å | 0.016
3: H25-N1-N2-C3 86°; N1-N2-C3-C4 179°; N2-C3-C4-C5 43°; C3-C4-C5-C6 -127°; C4-C5-C6-C7 -57°; C5 on C6 equatorial | 0.108
4: H25-N1-N2-C3 91°; N1-N2-C3-C4 62°; N2-C3-C4-C5 89°; C3-C4-C5-C6 -118°; C4-C5-C6-C7 -170°; C5 on C6 equatorial | 0.166
5: H25-N1-N2-C3 86°; N1-N2-C3-C4 -177°; N2-C3-C4-C5 -167°; C3-C4-C5-C6 -116°; C4-C5-C6-C7 153°; C5 on C6 equatorial | 0.267